Calculated isomers (isolated molecules, 298.15 K, ±1.8 kJ/mol):

**C5H7F3O**

isomer: ΔH relative to the lowest isomer listed (kJ/mol)
- CC[C@H](C=O)C(F)(F)F: 44.3
- CC(=O)CCC(F)(F)F: 0.0
- CC(=O)C[C@H](F)C(F)F: 66.3
- O=CCCCC(F)(F)F: 31.1
- FC(F)C[C@H](F)[C@H]1CO1: 180.9
- O=C[C@H](CCF)C(F)F: 100.5
- C[C@H](CC=O)C(F)(F)F: 26.4
- O=C[C@H](CF)CC(F)F: 95.3

**C6H10O3S**

- C=C[C@H](O/C=C\O)[S@](C)=O: 149.6
- C=CO[C@H](C=C)S(C)(=O)=O: 104.8
- C=CCO/C=C/S(C)(=O)=O: 99.7
- C=C[C@H](O)O/C=C/[S@@](C)=O: 134.7
- CC(=O)C/C=C\S(C)(=O)=O: 0.0